Calculated geometry (gas phase, Å, at the energy minimum)

CO[C@@H]1[C@@H](C)NCC[C@H]1SC, C8H17NOS:

Rotational constants (GHz): 1.266, 0.804, 0.537

28
C8H17NOS
H -1.909 -1.638 -1.750
C -0.271 -0.290 0.036
H 0.396 3.093 0.045
C -0.038 1.966 -1.747
H 1.468 0.909 0.345
H -0.941 -1.580 2.269
C 0.391 0.996 0.517
H -1.335 -0.257 0.292
O 0.350 -1.407 0.655
H -0.736 -1.773 -3.063
H 0.928 -0.504 -1.708
H -0.412 -2.569 -1.523
C -0.844 -1.683 -1.982
H -1.203 2.350 0.007
C -0.528 -2.176 1.451
H 0.052 -3.000 1.859
C 1.566 0.379 2.980
H 2.497 0.774 2.578
S 0.160 1.279 2.296
N -0.751 0.745 -2.094
H 1.547 0.545 4.054
H -0.481 2.799 -2.291
H 1.494 -0.682 2.767
H 1.028 1.914 -2.021
H -1.351 -2.582 0.857
C -0.149 -0.433 -1.480
C -0.152 2.198 -0.250
H -0.775 0.625 -3.098

CO[C@@H]1[C@H](C)NCC[C@@H]1SC, C8H17NOS:

Rotational constants (GHz): 1.346, 0.792, 0.592

28
C8H17NOS
C 0.449 -0.554 0.283
C 2.375 0.728 1.288
H 1.259 0.757 -2.630
O -0.434 0.048 1.215
H 0.412 -1.400 -1.664
C -0.587 -0.699 2.404
N 1.187 1.568 -0.659
H -3.841 -1.678 -0.070
C 1.647 0.361 0.010
H 3.225 1.376 1.072
H -0.970 -1.701 2.194
C -3.019 -0.993 -0.271
H -1.298 -0.163 3.027
H -3.327 -0.296 -1.046
H 0.308 2.236 -2.420
H 1.961 2.210 -0.766
H 2.328 -0.220 -0.638
H 2.753 -0.164 1.787
H 1.699 1.255 1.958
H 0.825 -1.497 0.692
H 0.360 -0.785 2.944
C -0.670 0.441 -1.735
H -2.760 -0.454 0.634
H -1.371 1.004 -1.120
C -0.286 -0.849 -1.024
S -1.652 -2.029 -0.828
H -1.147 0.210 -2.688
C 0.575 1.290 -1.949